Relaxed molecules: calculated positions (Å); atoms in no particular order

{"atoms": ["H", "H", "C", "H", "O", "H", "C", "Cl", "C", "H"],
 "positions": [[-1.62, 0.927, 0.624], [1.42, 0.78, 0.161], [0.061, -0.689, -0.797], [0.432, -0.535, -1.809], [0.712, -1.864, -0.336], [-1.021, -0.831, -0.853], [0.38, 0.497, 0.057], [-0.245, 2.546, 1.684], [-0.571, 1.175, 0.69], [0.451, -2.004, 0.578]]}

SMILES: OC/C=C/Cl


{"atoms": ["C", "O", "H", "H", "C", "H", "H", "C", "H", "N", "C", "C", "H", "H", "H", "C", "N", "C", "H", "C", "H", "C", "C"],
 "positions": [[1.144, -0.122, 0.309], [3.319, -0.971, 2.238], [2.532, -2.807, 1.981], [0.597, -2.152, 0.647], [2.586, -1.868, 1.433], [0.677, -1.169, 2.099], [3.41, -0.174, 1.703], [-1.36, 0.043, 0.442], [-3.494, 0.282, 0.48], [2.231, 0.521, 0.111], [-2.579, 0.472, -0.062], [-0.234, 0.985, -1.466], [-1.334, -0.486, 1.382], [3.102, -2.058, 0.488], [-1.491, 1.923, -2.932], [-2.624, 1.156, -1.275], [-4.899, 1.96, -2.225], [1.177, -1.373, 1.148], [2.071, 1.359, -0.444], [-3.883, 1.6, -1.801], [0.672, 1.163, -2.028], [-1.447, 1.407, -1.984], [-0.172, 0.307, -0.245]]}

SMILES: N#Cc1ccc(C(=N)CCO)cc1


{"atoms": ["H", "N", "C", "H", "C", "O", "H", "H", "H", "H", "H", "H", "H", "C", "H", "H", "H", "C", "C", "C", "C", "C", "H"],
 "positions": [[-1.602, -1.59, -2.348], [-1.017, -1.265, -1.586], [1.822, 0.44, 0.761], [-1.208, 1.623, -2.857], [-0.522, -0.134, -1.879], [0.31, 0.51, -1.034], [-0.907, -1.888, 1.875], [-1.344, 0.147, -3.833], [-1.302, 1.862, 0.27], [3.715, 0.139, 1.633], [2.778, -1.388, 1.176], [-2.197, 1.322, 1.798], [1.867, 1.522, 0.802], [-1.404, 1.157, 1.083], [0.246, -0.977, 2.844], [0.651, -1.204, 0.061], [-1.484, -0.641, 2.994], [-0.726, 0.682, -3.118], [2.826, -0.307, 1.213], [0.546, -0.132, 0.227], [-0.694, -0.903, 2.294], [-0.59, 0.108, 1.196], [0.235, 0.918, -3.57]]}

SMILES: C=C[C@H](OC(C)=N)C(=C)C


{"atoms": ["C", "C", "H", "H", "H", "H", "H", "C", "O", "H", "C", "H", "H", "H", "H", "C", "H", "C", "C", "H", "H", "H", "C", "H", "H"],
 "positions": [[0.385, 2.27, 0.182], [0.171, -2.799, 0.034], [0.041, 1.066, -1.553], [-0.17, -4.023, -1.718], [-2.449, 3.895, 1.393], [-0.84, 4.602, 1.098], [0.827, 3.147, -0.303], [0.277, -0.264, 0.117], [-1.961, 2.01, -0.202], [1.473, -4.112, -1.092], [0.63, 1.012, -0.636], [0.875, -0.318, 1.033], [-1.043, 3.408, 2.367], [-0.082, -1.462, -1.625], [0.167, -4.953, -0.26], [-1.08, 2.593, 0.393], [-0.877, -2.764, 0.338], [0.516, -1.517, -0.711], [0.424, -4.045, -0.803], [1.681, 0.979, -0.929], [0.867, 2.202, 1.161], [-0.771, -0.225, 0.421], [-1.382, 3.698, 1.373], [1.562, -1.552, -1.028], [0.758, -2.848, 0.955]]}

SMILES: CCCCCCC(C)=O


{"atoms": ["H", "H", "H", "C", "H", "H", "H", "C", "C", "H", "C", "S", "C", "C", "H", "C", "H", "S", "H", "C", "C", "S", "H", "H"],
 "positions": [[-1.889, -2.964, -2.21], [1.06, 0.808, -1.974], [3.546, 3.405, 0.984], [-2.008, -0.97, 0.476], [2.538, -0.369, -0.311], [-2.674, 0.082, 2.228], [-3.002, -0.706, -1.413], [0.738, 0.54, -0.965], [2.752, 1.731, -0.021], [0.233, -0.422, -1.016], [-2.38, 0.274, 1.196], [-1.004, 1.474, 1.346], [-2.351, -1.314, -0.803], [-1.741, -2.524, -1.236], [-3.208, 0.759, 0.683], [1.924, 0.485, -0.011], [-0.376, -3.988, -0.322], [-0.93, -2.129, 1.155], [2.495, 2.27, 1.998], [-0.943, -3.074, -0.275], [2.943, 2.509, 1.042], [-0.487, 1.832, -0.579], [1.565, 0.283, 0.998], [3.203, 2.007, -0.969]]}

SMILES: C=CCCSSCc1cccs1


{"atoms": ["H", "C", "H", "N", "H", "H", "H", "C", "H", "C", "H", "F", "H", "H", "N"],
 "positions": [[-2.203, -1.179, 0.014], [1.486, 0.375, -0.839], [-0.892, 1.427, 0.057], [0.712, -0.116, 1.393], [-2.841, 0.248, 0.455], [0.327, -1.319, -0.334], [1.258, 0.334, -1.904], [0.398, -0.267, -0.018], [1.644, 1.406, -0.523], [-0.939, 0.398, -0.298], [-1.117, 0.417, -1.38], [2.679, -0.311, -0.641], [-0.061, -0.473, 1.94], [1.539, -0.647, 1.629], [-1.988, -0.293, 0.45]]}

SMILES: NC[C@H](N)CF